A relaxed molecule: calculated positions (Å); atoms in no particular order

| atom | x (Å) | y (Å) | z (Å) |
| --- | --- | --- | --- |
| H1 | 1.564 | 0.775 | 0.083 |
| H2 | 2.772 | -1.124 | -0.988 |
| C3 | -0.955 | 1.800 | -0.701 |
| H4 | -1.620 | 2.239 | -1.465 |
| N5 | -0.225 | -0.241 | 0.471 |
| C6 | -1.084 | 0.307 | -0.544 |
| O7 | -1.963 | -0.666 | 1.887 |
| C8 | 1.678 | -1.137 | -0.832 |
| O9 | 0.958 | -1.813 | -1.522 |
| C10 | -0.778 | -0.681 | 1.635 |
| H11 | 1.685 | -0.562 | 1.202 |
| H12 | -0.896 | -0.165 | -1.511 |
| H13 | -2.114 | 0.081 | -0.264 |
| H14 | -0.024 | -1.063 | 2.337 |
| O15 | -0.191 | 2.488 | -0.071 |
| C16 | 1.197 | -0.237 | 0.281 |

Bonds of each atom but hydrogen, with their lengths:
C3: H4 1.104, C6 1.507, O15 1.206
N5: C6 1.438, C10 1.362, C16 1.435
C6: C3 1.507, N5 1.438, H12 1.092, H13 1.091
O7: C10 1.212
C8: H2 1.105, O9 1.205, C16 1.510
O9: C8 1.205
C10: N5 1.362, O7 1.212, H14 1.099
O15: C3 1.206
C16: H1 1.095, N5 1.435, C8 1.510, H11 1.092

Double bonds: C3=O15, O7=C10, C8=O9

SMILES: O=CCN(C=O)CC=O

Atoms in the order of the SMILES: O15, C3, C6, N5, C10, O7, C16, C8, O9